**Conformers of O=C(C[C@H]1CCc2onnc2C1)[C@@H]1O[C@@H]1C(=O)O (calculated, isolated molecules, atoms numbered as in the SMILES, hydrogens last, from a machine-learned potential, ±0.4 kJ/mol)**

conformer: shape, ΔE (kJ/mol)
1: O1-C2-C3-C4 -12°; C2-C3-C4-C5 168°; O1-C2-C13-O14 163°; O14-C15-C16-O17 -25°; C15-C16-O18-H30 177°, 0.0
2: O1-C2-C3-C4 1°; C2-C3-C4-C5 73°; O1-C2-C13-O14 161°; O14-C15-C16-O17 -26°; C15-C16-O18-H30 177°, 1.0
3: O1-C2-C3-C4 -2°; C2-C3-C4-C5 74°; O1-C2-C13-O14 162°; O14-C15-C16-O17 -25°; C15-C16-O18-H30 177°, 1.1
4: O1-C2-C3-C4 25°; C2-C3-C4-C5 68°; O1-C2-C13-O14 0°; O14-C15-C16-O17 172°; C15-C16-O18-H30 -6°; hydrogen bond O18-H···O1 2.20 Å; hydrogen bond O18-H···O14 2.19 Å, 2.6
5: O1-C2-C3-C4 -92°; C2-C3-C4-C5 67°; O1-C2-C13-O14 140°; O14-C15-C16-O17 -20°; C15-C16-O18-H30 177°, 4.5